# Computed heats of reaction (gas phase, 298.15 K, ±0.6 kcal/mol)

{"reaction": "C=C(C)C(CC#N)=NO + Br → CC(CBr)C(CC#N)=NO", "delta_h_kcal_per_mol": -13.4}
{"reaction": "C=C(C)C(CC#N)=NO + O → C=C(C)C(CC(N)=O)=NO", "delta_h_kcal_per_mol": -21.3}
{"reaction": "C=C(C)C(CC#N)=NO + C=CC=C → CC1(C(CC#N)=NO)CC=CCC1", "delta_h_kcal_per_mol": -36.0}
{"reaction": "C=C(C)C(CC#N)=NO + C → C=C(C)C + N#CCC=NO", "delta_h_kcal_per_mol": 7.9}
{"reaction": "C=C(C)C(CC1CCC1)=NO + [H][H] → C=C(C)C(CCCCC)=NO", "delta_h_kcal_per_mol": -33.7}
{"reaction": "C=C(C)C(CC1CCC1)=NO + [H][H] → C=C(C)C(CC1CCC1)NO", "delta_h_kcal_per_mol": -9.1}
{"reaction": "C=C(C)C(CC1CCC1)=NO + ClCl → C=C(C)C(CC1CCC1Cl)=NO + Cl", "delta_h_kcal_per_mol": -33.1}
{"reaction": "C=C(C)C(CC1CCC1)=NO + [H][H] → C=C(C)C(CC(C)CC)=NO", "delta_h_kcal_per_mol": -34.7}
{"reaction": "C=C(C)CC(=NO)C(C)=O + Cl → CC(=O)C(CC(C)CCl)=NO", "delta_h_kcal_per_mol": -13.7}
{"reaction": "C=C(C)CC(=NO)C(C)=O + [H][H] → CC(=O)C(CC(C)C)=NO", "delta_h_kcal_per_mol": -29.1}
{"reaction": "C=C(C)CC(=NO)C(C)=O + O → CC(=O)C(CC(C)CO)=NO", "delta_h_kcal_per_mol": -10.2}
{"reaction": "C=C(C)CC(=NO)C(C)=O + O → CC(=O)C(CC(C)(C)O)=NO", "delta_h_kcal_per_mol": -15.1}
{"reaction": "C=C(C)CC(=NO)C(F)(F)F + O → CC(CO)CC(=NO)C(F)(F)F", "delta_h_kcal_per_mol": -6.8}
{"reaction": "C=C(C)CC(=NO)C(F)(F)F + Cl → CC(CCl)CC(=NO)C(F)(F)F", "delta_h_kcal_per_mol": -13.2}
{"reaction": "C=C(C)CC(=NO)C(F)(F)F + C → C=C(C)CC=NO + CC(F)(F)F", "delta_h_kcal_per_mol": -3.1}
{"reaction": "C=C(C)CC(=NO)C(F)(F)F + ClCl → C=C(C)C(Cl)C(=NO)C(F)(F)F + Cl", "delta_h_kcal_per_mol": -22.4}
{"reaction": "C=C(C)CC(=NO)C(N)=O + [H][H] → CC(C)CC(=NO)C(N)=O", "delta_h_kcal_per_mol": -29.3}
{"reaction": "C=C(C)CC(=NO)C(N)=O + ClCl → C=C(C)C(Cl)C(=NO)C(N)=O + Cl", "delta_h_kcal_per_mol": -24.2}
{"reaction": "C=C(C)CC(=NO)C(N)=O + Br → CC(C)(Br)CC(=NO)C(N)=O", "delta_h_kcal_per_mol": -18.6}
{"reaction": "C=C(C)CC(=NO)C(N)=O + Cl → CC(CCl)CC(=NO)C(N)=O", "delta_h_kcal_per_mol": -13.9}
{"reaction": "C=C(C)CC=NO + [H][H] → C=C(C)CCNO", "delta_h_kcal_per_mol": -13.8}
{"reaction": "C=C(C)CC=NO + [H][H] → CC(C)CC=NO", "delta_h_kcal_per_mol": -28.6}
{"reaction": "C=C(C)CC=NO + O → CC(C)(O)CC=NO", "delta_h_kcal_per_mol": -13.2}
{"reaction": "C=C(C)CC=NO + ClCl → C=C(C)C(Cl)C=NO + Cl", "delta_h_kcal_per_mol": -27.7}